**Isomers of C4H7FOS, calculated (gas phase, 298.15 K, ±0.3 kcal/mol)**

isomer           relative enthalpy (kcal/mol)
CSCC(=O)CF       11.2
CC(=O)SCCF       0.0
OCC(=S)CCF       18.8
CSC[C@@H](F)C=O  15.1
COCCC(F)=S       25.4